## Effects of one substituent, computed (gas phase, 298.15 K, machine-learned potential, ±0.5 kcal/mol)

### Bond dissociation enthalpy

substituent	molecule	product	bond dissociation enthalpy (kcal/mol)
dimethylamino	CN(C)c1cc2ccccc2o1	CN(C)c1cc2ccc[c]c2o1 + [H]	114.7
tert-butyl	CC(C)(C)c1cc2ccccc2o1	CC(C)(C)c1cc2ccc[c]c2o1 + [H]	114.8
isopropyl	CC(C)c1cc2ccccc2o1	CC(C)c1cc2ccc[c]c2o1 + [H]	114.8
acetamido	CC(=O)Nc1cc2ccccc2o1	CC(=O)Nc1cc2ccc[c]c2o1 + [H]	114.8
ethyl	CCc1cc2ccccc2o1	CCc1cc2ccc[c]c2o1 + [H]	114.8
cyclopropyl	c1ccc2oc(C3CC3)cc2c1	[c]1cccc2cc(C3CC3)oc12 + [H]	114.9
methyl	Cc1cc2ccccc2o1	Cc1cc2ccc[c]c2o1 + [H]	114.9
aminomethyl	NCc1cc2ccccc2o1	NCc1cc2ccc[c]c2o1 + [H]	114.9
hydroxy	Oc1cc2ccccc2o1	Oc1cc2ccc[c]c2o1 + [H]	114.9
phenyl	c1ccc(-c2cc3ccccc3o2)cc1	[c]1cccc2cc(-c3ccccc3)oc12 + [H]	114.9
hydroxymethyl	OCc1cc2ccccc2o1	OCc1cc2ccc[c]c2o1 + [H]	114.9
H	c1ccc2occc2c1	[c]1cccc2ccoc12 + [H]	115.0
vinyl	C=Cc1cc2ccccc2o1	C=Cc1cc2ccc[c]c2o1 + [H]	115.0
acetoxy	CC(=O)Oc1cc2ccccc2o1	CC(=O)Oc1cc2ccc[c]c2o1 + [H]	115.1
carbamoyl	NC(=O)c1cc2ccccc2o1	NC(=O)c1cc2ccc[c]c2o1 + [H]	115.1
formyl	O=Cc1cc2ccccc2o1	O=Cc1cc2ccc[c]c2o1 + [H]	115.3
bromo	Brc1cc2ccccc2o1	Brc1cc2ccc[c]c2o1 + [H]	115.3
carboxy	O=C(O)c1cc2ccccc2o1	O=C(O)c1cc2ccc[c]c2o1 + [H]	115.4
methylsulfonyl	CS(=O)(=O)c1cc2ccccc2o1	CS(=O)(=O)c1cc2ccc[c]c2o1 + [H]	115.5
cyano	N#Cc1cc2ccccc2o1	N#Cc1cc2ccc[c]c2o1 + [H]	115.6

### Deprotonation enthalpy

substituent	molecule	product	deprotonation enthalpy (kcal/mol)
nitro	NC(CBr)C[N+](=O)[O-]	NC([CH-][N+](=O)[O-])CBr	345.4
formyl	NC(CBr)CC=O	NC([CH-]C=O)CBr	350.8
acetyl	CC(=O)CC(N)CBr	CC(=O)[CH-]C(N)CBr	354.9
methylsulfonyl	CS(=O)(=O)CC(N)CBr	CS(=O)(=O)[CH-]C(N)CBr	356.7
carboxy	NC(CBr)CC(=O)O	NC([CH-]C(=O)O)CBr	356.8
methoxycarbonyl	COC(=O)CC(N)CBr	COC(=O)[CH-]C(N)CBr	358.9
cyano	N#CCC(N)CBr	N#C[CH-]C(N)CBr	359.9
carbamoyl	NC(=O)CC(N)CBr	NC(=O)[CH-]C(N)CBr	364.0

### Proton affinity

substituent	molecule	product	proton affinity (kcal/mol)
oxiranyl	O=C(O)CCC(=O)C1CO1	O=C(O)CCC(=[OH+])C1CO1	203.1
4-(trifluoromethyl)phenyl	O=C(O)CCC(=O)c1ccc(C(F)(F)F)cc1	O=C(O)CCC(=[OH+])c1ccc(C(F)(F)F)cc1	204.1
hydroxy	O=C(O)CCC(=O)O	O=C(O)CCC(O)=[OH+]	205.7
ethynyl	C#CC(=O)CCC(=O)O	C#CC(=[OH+])CCC(=O)O	205.8
acetoxy	CC(=O)OC(=O)CCC(=O)O	CC(=O)OC(=[OH+])CCC(=O)O	206.8
propargyl	C#CCC(=O)CCC(=O)O	C#CCC(=[OH+])CCC(=O)O	206.9
methoxy	COC(=O)CCC(=O)O	COC(=[OH+])CCC(=O)O	210.5
methylthio	CSC(=O)CCC(=O)O	CSC(=[OH+])CCC(=O)O	212.5
dimethylphosphino	CP(C)C(=O)CCC(=O)O	CP(C)C(=[OH+])CCC(=O)O	213.4
amino	NC(=O)CCC(=O)O	NC(=[OH+])CCC(=O)O	218.5